Conformers of O=C(/C=C/c1ccco1)COc1ccccc1 (calculated, isolated molecules, atoms numbered as in the SMILES, hydrogens last, machine-learned potential, ±0.4 kJ/mol):

| conformer | shape | energy above the lowest (kJ/mol) |
| --- | --- | --- |
| 1 | O1-C2-C3-C4 4°; C3-C4-C5-C6 -178°; O1-C2-C10-O11 -158°; C2-C10-O11-C12 71°; C10-O11-C12-C13 180° | 0.00 |
| 2 | O1-C2-C3-C4 2°; C3-C4-C5-C6 -178°; O1-C2-C10-O11 -179°; C2-C10-O11-C12 -180°; C10-O11-C12-C13 0° | 3.33 |
| 3 | O1-C2-C3-C4 173°; C3-C4-C5-C6 -179°; O1-C2-C10-O11 143°; C2-C10-O11-C12 -68°; C10-O11-C12-C13 178° | 3.82 |
| 4 | O1-C2-C3-C4 0°; C3-C4-C5-C6 -4°; O1-C2-C10-O11 -165°; C2-C10-O11-C12 72°; C10-O11-C12-C13 -2° | 5.38 |
| 5 | O1-C2-C3-C4 172°; C3-C4-C5-C6 180°; O1-C2-C10-O11 132°; C2-C10-O11-C12 178°; C10-O11-C12-C13 2° | 8.92 |